# Calculated enthalpies of homolysis (isolated molecules, 298.15 K, ±0.5 kcal/mol)

## CN(C)CC=CCC1CC1

bond	radicals formed	enthalpy of homolysis (kcal/mol)
C-H	CN(C)C[C]=CCC1CC1 + [H] (hydrogen atom)	109.4
C-H	CN(C)CC=CCC1[CH]C1 + [H] (hydrogen atom)	108.7
C-H	CN(C)CC=[C]CC1CC1 + [H] (hydrogen atom)	108.4
C-H	CN(C)CC=CC[C]1CC1 + [H] (hydrogen atom)	106.8
C-C	[CH]=CCN(C)C + [CH2]C1CC1	98.4
C-C	[CH2]N(C)C + [CH]=CCC1CC1	93.1
C-H	[CH2]N(C)CC=CCC1CC1 + [H] (hydrogen atom)	92.6
C-C	[CH2]C=CCN(C)C + [CH]1CC1	84.0
C-H	CN(C)CC=C[CH]C1CC1 + [H] (hydrogen atom)	83.6
C-H	CN(C)[CH]C=CCC1CC1 + [H] (hydrogen atom)	80.1
C-N	[CH3] (methyl radical) + C[N]CC=CCC1CC1	79.4
C-N	C[N]C + [CH2]C=CCC1CC1	65.2

## CN(C)CC=CCCN

bond	radicals formed	enthalpy of homolysis (kcal/mol)
C-H	CN(C)C[C]=CCCN + [H] (hydrogen atom)	109.4
C-H	CN(C)CC=[C]CCN + [H] (hydrogen atom)	108.3
C-C	[CH]=CCN(C)C + [CH2]CN	102.0
N-H	CN(C)CC=CCC[NH] + [H] (hydrogen atom)	100.3
C-C	[CH2]N(C)C + [CH]=CCCN	93.1
C-H	[CH2]N(C)CC=CCCN + [H] (hydrogen atom)	92.6
C-H	CN(C)CC=CC[CH]N + [H] (hydrogen atom)	92.5
C-H	CN(C)CC=C[CH]CN + [H] (hydrogen atom)	86.6
C-N	[CH2]CC=CCN(C)C + [NH2] (amino radical)	86.5
C-H	CN(C)[CH]C=CCCN + [H] (hydrogen atom)	83.0
C-N	[CH3] (methyl radical) + C[N]CC=CCCN	79.3
C-C	[CH2]C=CCN(C)C + [CH2]N	68.3
C-N	C[N]C + [CH2]C=CCCN	65.3